Acidities (computed, isolated molecules, 298.15 K, ±2 kJ/mol)

NCC(O)C(O)C=O

| ion formed | atom | deprotonation enthalpy (kJ/mol) |
| --- | --- | --- |
| NCC([O-])C(O)C=O | O | 1466.3 |
| NCC(O)[C-](O)C=O | C | 1480.2 |
| NCC(O)C([O-])C=O | O | 1483.6 |

O=CC(O)C(O)B(O)O

| ion formed | atom | deprotonation enthalpy (kJ/mol) |
| --- | --- | --- |
| O=CC(O)C([O-])B(O)O | O | 1444.5 |
| O=CC(O)C(O)B([O-])O | O | 1445.0 |
| O=CC([O-])C(O)B(O)O | O | 1446.0 |
| O=C[C-](O)C(O)B(O)O | C | 1455.1 |

O=CC(O)C(O)C(F)(F)F

| ion formed | atom | deprotonation enthalpy (kJ/mol) |
| --- | --- | --- |
| O=CC(O)C([O-])C(F)(F)F | O | 1420.9 |
| O=CC([O-])C(O)C(F)(F)F | O | 1425.9 |
| O=C[C-](O)C(O)C(F)(F)F | C | 1439.5 |